Computed electron affinities of radicals (isolated molecules, 298.15 K, ±0.6 kcal/mol)

radical	anion	electron affinity (kcal/mol)
CSC[N]C(=O)c1cccc(C#N)c1	CSC[N-]C(=O)c1cccc(C#N)c1	80.9